Bond strengths, computed (isolated molecules, 298.15 K, ±2 kJ/mol)

C=COc1ccccc1:

| bond | radicals formed | bond dissociation enthalpy (kJ/mol) |
| --- | --- | --- |
| C-O | C=C[O] + [c]1ccccc1 | 330.5 |
| C-O | [CH]=C + [O]c1ccccc1 | 332.2 |
| C-H | C=[C]Oc1ccccc1 + [H] | 454.2 |
| C-H | C=COc1c[c]ccc1 + [H] | 471.1 |
| C-H | C=COc1[c]cccc1 + [H] | 472.8 |
| C-H | C=COc1cc[c]cc1 + [H] | 475.3 |
| C-H | [CH]=COc1ccccc1 + [H] | 478.1 |

Cc1c[nH]c2cc(Br)ccc12:

| bond | radicals formed | bond dissociation enthalpy (kJ/mol) |
| --- | --- | --- |
| C-Br | Cc1c[nH]c2c[c]ccc12 + [Br] | 345.6 |
| C-H | [CH2]c1c[nH]c2cc(Br)ccc12 + [H] | 373.9 |
| N-H | CC1=C[N]c2cc(Br)ccc21 + [H] | 376.8 |
| C-C | [CH3] + Brc1ccc2[c]c[nH]c2c1 | 463.8 |
| C-H | Cc1c[nH]c2cc(Br)c[c]c12 + [H] | 473.4 |
| C-H | Cc1c[nH]c2cc(Br)[c]cc12 + [H] | 478.2 |
| C-H | Cc1c[nH]c2[c]c(Br)ccc12 + [H] | 479.7 |
| C-H | Cc1[c][nH]c2cc(Br)ccc12 + [H] | 499.3 |

CC(O)(C#N)c1ccc(Cl)cc1:

| bond | radicals formed | bond dissociation enthalpy (kJ/mol) |
| --- | --- | --- |
| C-C | [CH3] + N#C[C](O)c1ccc(Cl)cc1 | 289.4 |
| C-O | C[C](C#N)c1ccc(Cl)cc1 + [OH] | 314.6 |
| C-C | C[C](O)C#N + Clc1cc[c]cc1 | 373.3 |
| C-Cl | CC(O)(C#N)c1cc[c]cc1 + [Cl] | 405.5 |
| C-C | C[C](O)c1ccc(Cl)cc1 + [C]#N | 421.8 |
| C-H | [CH2]C(O)(C#N)c1ccc(Cl)cc1 + [H] | 436.8 |
| O-H | CC([O])(C#N)c1ccc(Cl)cc1 + [H] | 454.5 |
| C-H | CC(O)(C#N)c1[c]cc(Cl)cc1 + [H] | 475.5 |
| C-H | CC(O)(C#N)c1c[c]c(Cl)cc1 + [H] | 479.7 |

OCc1cccc(-c2ccccc2)n1:

| bond | radicals formed | bond dissociation enthalpy (kJ/mol) |
| --- | --- | --- |
| C-H | O[CH]c1cccc(-c2ccccc2)n1 + [H] | 333.7 |
| C-O | [OH] + [CH2]c1cccc(-c2ccccc2)n1 | 354.8 |
| C-C | [CH2]O + [c]1cccc(-c2ccccc2)n1 | 407.7 |
| O-H | [O]Cc1cccc(-c2ccccc2)n1 + [H] | 445.3 |
| C-H | OCc1cccc(-c2[c]cccc2)n1 + [H] | 467.2 |
| C-H | OCc1c[c]cc(-c2ccccc2)n1 + [H] | 469.6 |
| C-H | OCc1cccc(-c2c[c]ccc2)n1 + [H] | 471.5 |
| C-H | OCc1cc[c]c(-c2ccccc2)n1 + [H] | 471.8 |
| C-H | OCc1cccc(-c2cc[c]cc2)n1 + [H] | 472.5 |
| C-H | OCc1[c]ccc(-c2ccccc2)n1 + [H] | 475.7 |
| C-C | OCc1ccc[c]n1 + [c]1ccccc1 | 482.3 |

OCc1nc(C2CC2)cs1:

| bond | radicals formed | bond dissociation enthalpy (kJ/mol) |
| --- | --- | --- |
| C-H | O[CH]c1nc(C2CC2)cs1 + [H] | 330.4 |
| C-O | [OH] + [CH2]c1nc(C2CC2)cs1 | 335.8 |
| C-H | OCc1nc([C]2CC2)cs1 + [H] | 418.5 |
| C-C | [CH2]O + [c]1nc(C2CC2)cs1 | 419.5 |
| O-H | [O]Cc1nc(C2CC2)cs1 + [H] | 451.3 |
| C-H | OCc1nc(C2[CH]C2)cs1 + [H] | 455.4 |
| C-C | OCc1n[c]cs1 + [CH]1CC1 | 491.5 |
| C-H | OCc1nc(C2CC2)[c]s1 + [H] | 497.2 |

O=C(Cl)CC(F)(F)F:

| bond | radicals formed | bond dissociation enthalpy (kJ/mol) |
| --- | --- | --- |
| C-Cl | O=[C]CC(F)(F)F + [Cl] | 346.7 |
| C-C | O=[C]Cl + [CH2]C(F)(F)F | 352.2 |
| C-C | [CH2]C(=O)Cl + F[C](F)F | 381.5 |
| C-H | O=C(Cl)[CH]C(F)(F)F + [H] | 417.3 |
| C-F | O=C(Cl)C[C](F)F + [F] | 526.7 |

COC(=O)c1cc2cccc(C)c2[nH]1:

| bond | radicals formed | bond dissociation enthalpy (kJ/mol) |
| --- | --- | --- |
| C-H | [CH2]c1cccc2cc(C(=O)OC)[nH]c12 + [H] | 371.8 |
| C-O | [CH3] + Cc1cccc2cc(C([O])=O)[nH]c12 | 374.8 |
| N-H | COC(=O)C1=Cc2cccc(C)c2[N]1 + [H] | 401.0 |
| C-H | [CH2]OC(=O)c1cc2cccc(C)c2[nH]1 + [H] | 414.7 |
| C-O | C[O] + Cc1cccc2cc([C]=O)[nH]c12 | 427.0 |
| C-C | COC(=O)c1cc2ccc[c]c2[nH]1 + [CH3] | 440.5 |
| C-H | COC(=O)c1cc2cc[c]c(C)c2[nH]1 + [H] | 472.7 |
| C-H | COC(=O)c1cc2c[c]cc(C)c2[nH]1 + [H] | 472.9 |
| C-H | COC(=O)c1cc2[c]ccc(C)c2[nH]1 + [H] | 475.0 |
| C-C | CO[C]=O + Cc1cccc2c[c][nH]c12 | 489.1 |
| C-H | COC(=O)c1[c]c2cccc(C)c2[nH]1 + [H] | 504.2 |

C[Si](C)(C)c1cccc(Br)c1:

| bond | radicals formed | bond dissociation enthalpy (kJ/mol) |
| --- | --- | --- |
| C-Br | C[Si](C)(C)c1c[c]ccc1 + [Br] | 343.4 |
| C-Si | [CH3] + C[Si](C)c1cccc(Br)c1 | 392.3 |
| C-H | [CH2][Si](C)(C)c1cccc(Br)c1 + [H] | 424.4 |
| C-Si | C[Si](C)C + Brc1c[c]ccc1 | 433.0 |
| C-H | C[Si](C)(C)c1[c]ccc(Br)c1 + [H] | 465.8 |
| C-H | C[Si](C)(C)c1[c]c(Br)ccc1 + [H] | 468.1 |
| C-H | C[Si](C)(C)c1c[c]cc(Br)c1 + [H] | 469.5 |
| C-H | C[Si](C)(C)c1cc[c]c(Br)c1 + [H] | 476.2 |